Electron affinities of radicals, computed (gas phase, 298.15 K, ±1.8 kJ/mol)

radical: anion; electron affinity (kJ/mol)
C=CC(=O)[CH]CO: C=CC(=O)[CH-]CO; 226
C=CC(=O)CC[O]: C=CC(=O)CC[O-]; 227